Conformers of O[C@H](c1ccccc1)[C@]12CCCC[C@@H]1NC[C@@H]1CCNC[C@H]12, calculated (gas phase, atoms numbered as in the SMILES, hydrogens last, ±0.4 kJ/mol)

conformer,shape,relative energy (kJ/mol)
1,H23-O1-C2-C3 129°; O1-C2-C3-C4 -29°; O1-C2-C9-C10 160°; hydrogen bond O1-H···N15 1.79 Å,0.00
2,H23-O1-C2-C3 -47°; O1-C2-C3-C4 -28°; O1-C2-C9-C10 -53°,0.87
3,H23-O1-C2-C3 -51°; O1-C2-C3-C4 132°; O1-C2-C9-C10 55°,2.84
4,H23-O1-C2-C3 74°; O1-C2-C3-C4 146°; O1-C2-C9-C10 -51°,12.77